Binding of pairs of molecules, computed (isolated molecules, best geometry found, against the relaxed molecules far apart, ±0.004 eV):

| pair | energy gained on contact (eV) | closest contact |
| --- | --- | --- |
| C=CCCC=C with pyridine, c1ccncc1 | 0.146 | H···C 2.78 Å |
| C=CC[C@@H](F)Cl with methylamine, CN | 0.170 | H···N 2.46 Å |
| fluoroform, FC(F)F with naphthalene, c1ccc2ccccc2c1 | 0.180 | H···C 2.73 Å |
| C=C[C@@H]1C[C@@H]1F with dimethyl sulfide, CSC | 0.181 | F···H 2.56 Å |
| C=CCC(=O)F with methanethiol, CS | 0.188 | O···H 2.65 Å |
| C[Si](C)(C)CCl with methanol, CO | 0.215 | H···H 2.49 Å |
| C[C@@H]([SiH3])CC=O with acetonitrile, CC#N | 0.247 | O···H 2.59 Å |
| C=NCCCO with benzonitrile, N#Cc1ccccc1 | 0.290 | O···H 2.28 Å |
| NC(=S)NBr with formaldehyde, C=O | 0.365 | H···O 1.86 Å |
| C[C@@H](N)Br with acetic acid, CC(=O)O | 0.425 | N···H 1.83 Å |
| methanol, CO with acetic acid, CC(=O)O | 0.482 | O···H 1.76 Å |
| hydronium, [OH3+] with ethylene, C=C | 0.877 | H···C 1.89 Å |